**Electron affinities of radicals (calculated, isolated molecules, 298.15 K, machine-learned potential, ±0.02 eV)**

radical: anion; electron affinity (eV)
C1CC2CN[N]C2CN1: C1CC2CN[N-]C2CN1; 0.380
C1CC2CNNC2C[N]1: C1CC2CNNC2C[N-]1; 1.184